Proton affinities, computed (gas phase, 298.15 K, from a machine-learned potential, ±2 kJ/mol)

C#CCC(CC=O)=NC

ion formed: atom, proton affinity (kJ/mol)
C#CCC(CC=O)=[NH+]C: N, 958.0

O=[N+]([O-])c1ccc(C=CC=NC(F)F)cc1

O=[N+]([O-])c1ccc(C=CC=[NH+]C(F)F)cc1: N, 887.3

NCC1CCC(C2CCC2)CC1

[NH3+]CC1CCC(C2CCC2)CC1: N, 938.9

C1CC2CNNC2CN1

C1CC2CNNC2C[NH2+]1: N, 976.3
C1CC2CN[NH2+]C2CN1: N, 974.2
C1CC2C[NH2+]NC2CN1: N, 971.0